**Vibrations (computed, isolated molecules, harmonic)**

CC(C)c1c(C(F)F)c(N(C)C)cc2ccccc12, C16H19F2N:

Vibrational wavenumbers, cm⁻¹: 48, 61, 91, 100, 110, 128, 162, 170, 171, 187, 202, 218, 234, 242, 255, 304, 308, 315, 337, 358, 390, 429, 446, 487, 510, 537, 540, 554, 603, 638, 648, 656, 706, 745, 764, 815, 852, 861, 871, 892, 930, 938, 956, 976, 984, 1005, 1014, 1051, 1059, 1078, 1081, 1122, 1124, 1133, 1150, 1171, 1184, 1190, 1206, 1227, 1230, 1242, 1289, 1331, 1363, 1369, 1389, 1402, 1406, 1411, 1421, 1426, 1445, 1448, 1471, 1484, 1490, 1492, 1498, 1501, 1505, 1509, 1516, 1521, 1532, 1544, 1615, 1642, 1668, 2966, 2976, 3042, 3044, 3084, 3086, 3110, 3114, 3130, 3136, 3137, 3145, 3158, 3163, 3174, 3188, 3201, 3204, 3260
Zero-point energy: 8.679 eV
Entropy at 298.15 K (vibrations below 60 cm^-1 counted as 60): 562.8 J/(mol K)
Rotational constants (GHz): 0.471, 0.357, 0.228

C#CN(C(=O)c1cncc(O)c1C#N)c1nnc([C@H](N)CN)o1, C13H11N7O3:

Vibrational wavenumbers, cm⁻¹: 24, 27, 34, 46, 75, 78, 96, 108, 130, 138, 144, 176, 183, 206, 234, 253, 277, 305, 309, 336, 362, 374, 398, 407, 418, 434, 454, 467, 473, 479, 527, 559, 575, 594, 598, 613, 646, 684, 693, 727, 731, 771, 796, 798, 865, 870, 888, 914, 915, 963, 974, 977, 996, 1036, 1044, 1069, 1126, 1145, 1149, 1195, 1205, 1221, 1233, 1239, 1258, 1302, 1336, 1359, 1361, 1374, 1400, 1431, 1442, 1468, 1498, 1515, 1598, 1612, 1630, 1641, 1649, 1660, 1771, 2220, 2270, 3025, 3054, 3110, 3191, 3208, 3469, 3497, 3518, 3596, 3610, 3769
Zero-point energy: 6.672 eV
Entropy at 298.15 K (vibrations below 60 cm^-1 counted as 60): 630.1 J/(mol K)
Rotational constants (GHz): 0.394, 0.202, 0.157

CN[C@H](c1nnon1)N(C)c1cncc2nncnc12, C10H11N9O:

Vibrational wavenumbers, cm⁻¹: 22, 36, 48, 79, 105, 110, 138, 168, 174, 181, 202, 267, 288, 300, 325, 351, 381, 405, 437, 451, 463, 487, 556, 585, 616, 656, 667, 691, 707, 722, 748, 766, 836, 839, 849, 882, 902, 940, 946, 951, 973, 1016, 1024, 1049, 1061, 1081, 1145, 1148, 1154, 1156, 1160, 1203, 1229, 1253, 1285, 1311, 1316, 1333, 1355, 1406, 1415, 1433, 1435, 1455, 1462, 1465, 1494, 1503, 1513, 1521, 1524, 1536, 1549, 1592, 1608, 1622, 2997, 3014, 3097, 3098, 3140, 3141, 3142, 3187, 3206, 3210, 3554
Zero-point energy: 6.314 eV
Entropy at 298.15 K (vibrations below 60 cm^-1 counted as 60): 544.8 J/(mol K)
Rotational constants (GHz): 0.549, 0.262, 0.230

CC(=O)C1=C[C@H](S)C1, C6H8OS:

Vibrational wavenumbers, cm⁻¹: 51, 77, 96, 144, 243, 255, 307, 351, 423, 528, 588, 614, 661, 841, 894, 928, 936, 963, 995, 1023, 1049, 1110, 1125, 1183, 1207, 1250, 1281, 1347, 1403, 1475, 1482, 1484, 1635, 1737, 2692, 3047, 3076, 3085, 3118, 3136, 3166, 3206
Zero-point energy: 3.361 eV
Entropy at 298.15 K (vibrations below 60 cm^-1 counted as 60): 394.6 J/(mol K)
Rotational constants (GHz): 4.574, 0.831, 0.756